# Calculated vibrations of N#CCCC=C=C[C@H]1CO1, C8H9NO (isolated molecules, harmonic)

Frequencies (harmonic, cm-1): 41, 55, 78, 116, 158, 188, 246, 340, 356, 370, 440, 503, 532, 653, 735, 823, 842, 856, 882, 897, 934, 963, 1013, 1066, 1092, 1125, 1154, 1162, 1189, 1212, 1250, 1276, 1284, 1365, 1375, 1395, 1474, 1482, 1493, 1533, 2026, 2296, 3044, 3066, 3085, 3110, 3117, 3153, 3154, 3169, 3209
Zero-point energy: 4.115 eV
Entropy at 298.15 K (vibrations below 60 cm^-1 counted as 60): 422.7 J/(mol K)
Rotational constants (GHz): 2.296, 0.821, 0.654